Conformers of C=C[C@@H](C[C@@H](C=C)P(C)C)[N+](=O)[O-], computed (isolated molecules, atoms numbered as in the SMILES, hydrogens last, from a machine-learned potential, ±0.004 eV)

{"conformer": "1", "shape": "C1-C2-C3-C4 121°; C2-C3-C4-C5 179°; C3-C4-C5-C6 65°; C4-C5-C6-C7 -119°; C4-C5-P8-C9 69°", "relative_energy_ev": 0.000}
{"conformer": "2", "shape": "C1-C2-C3-C4 -116°; C2-C3-C4-C5 -176°; C3-C4-C5-C6 64°; C4-C5-C6-C7 -119°; C4-C5-P8-C9 70°", "relative_energy_ev": 0.042}
{"conformer": "3", "shape": "C1-C2-C3-C4 120°; C2-C3-C4-C5 -179°; C3-C4-C5-C6 67°; C4-C5-C6-C7 26°; C4-C5-P8-C9 177°", "relative_energy_ev": 0.064}
{"conformer": "4", "shape": "C1-C2-C3-C4 0°; C2-C3-C4-C5 -178°; C3-C4-C5-C6 60°; C4-C5-C6-C7 -130°; C4-C5-P8-C9 175°", "relative_energy_ev": 0.083}
{"conformer": "5", "shape": "C1-C2-C3-C4 119°; C2-C3-C4-C5 180°; C3-C4-C5-C6 69°; C4-C5-C6-C7 -114°; C4-C5-P8-C9 -42°", "relative_energy_ev": 0.094}